Geometry, calculated (gas phase, Å, at the energy minimum):

OB(O)c1cncc(Sc2cccc3c2CC[C@@H](B(O)O)C3)c1, C15H17B2NO4S:

Rotational constants (GHz): 0.324, 0.218, 0.170

40
C15H17B2NO4S
H -1.20 -0.26 0.21
H 1.48 0.61 -2.51
H 0.14 -4.73 -0.60
N -3.52 2.30 -1.56
O -1.49 1.12 2.76
H -2.87 1.49 -3.33
B 1.64 0.69 1.49
C 1.51 -3.15 -0.13
H -4.03 2.98 0.30
C -2.78 1.43 -2.25
H 2.83 1.95 -0.76
H -1.29 -3.28 -2.02
C -0.40 -2.89 -1.55
O 0.97 -0.28 2.19
C -1.94 0.48 -1.67
B -2.62 1.41 2.03
H 0.14 0.05 2.57
H 0.43 2.15 1.98
C 1.46 0.44 -1.43
C -1.85 0.45 -0.28
C -3.43 2.24 -0.23
H 0.67 1.09 -1.05
C 3.02 -1.24 0.47
O 1.24 2.00 1.48
H 3.05 -1.73 1.45
O -3.71 1.77 2.76
C 2.89 0.28 0.62
H 3.80 0.67 1.10
C 2.78 0.87 -0.79
C -2.62 1.35 0.47
C 1.86 -1.81 -0.31
C 0.40 -3.70 -0.75
H 2.11 -3.76 0.54
C -0.06 -1.55 -1.74
S -1.11 -0.59 -2.79
H -1.68 1.19 3.70
C 1.10 -1.00 -1.16
H 3.62 0.51 -1.39
H 3.96 -1.48 -0.04
H -4.50 1.92 2.23

C#CC/C(C)=C/C(=O)OC, C8H10O2:

Rotational constants (GHz): 2.139, 0.750, 0.561

20
C8H10O2
C 0.70 0.15 -1.28
H 1.10 -2.21 -0.05
C -2.25 1.79 2.36
C -0.08 0.22 -0.03
H 0.96 0.56 -3.86
C 1.30 1.35 -3.19
C -0.18 -0.75 0.88
H 1.08 2.33 -3.62
H -2.75 2.73 2.45
H 1.06 -2.26 1.72
C 0.47 -2.10 0.82
C -1.69 0.73 2.25
H -0.60 1.16 0.12
O 0.58 1.31 -1.96
H -0.37 -0.70 3.00
H 2.36 1.24 -3.01
C -1.02 -0.55 2.13
H -0.30 -2.87 0.80
H -1.76 -1.36 2.17
O 1.37 -0.77 -1.69

C#CC/C(C)=C\C(=O)OC, C8H10O2:

Rotational constants (GHz): 2.666, 0.674, 0.580

20
C8H10O2
H 3.49 2.16 -2.26
C 3.07 1.20 -1.97
O 1.57 -0.71 -1.04
C 1.12 0.41 -0.95
H -0.37 1.89 -0.47
H -1.74 -1.94 -0.14
C -0.17 0.83 -0.39
C -0.92 -1.44 0.39
C -1.08 0.05 0.21
H -2.40 1.70 0.57
H -3.21 0.16 0.26
H 2.96 0.55 -2.84
C -0.98 -1.82 1.80
H 3.71 0.70 -1.24
H -1.05 -2.38 4.00
O 1.80 1.49 -1.39
C -2.35 0.63 0.74
H 0.01 -1.79 -0.05
C -1.02 -2.11 2.97
H -2.44 0.43 1.81